## Geometry (calculated, gas phase, Å, at the energy minimum)

44
C14H20N4O5S
H -2.8159 -2.2255 -1.7578
H -0.7930 -0.7986 -1.6515
H 0.7255 -1.0845 2.9771
O 3.4070 1.5318 -3.2724
S 3.3489 1.6517 -1.8568
N 0.6942 2.0452 -1.6825
H -1.1323 2.8134 -1.2920
H -3.3563 -1.5939 -0.2150
H -0.2052 -3.1082 1.4864
N -1.9286 -2.2331 2.2709
H -1.2293 -1.5875 4.1644
C 0.5014 4.0663 -0.7276
H -2.1950 -0.4026 3.3011
C 1.0507 -1.0869 0.3595
N 3.1619 0.1341 -1.3017
H -2.2175 -3.7669 0.1393
H -2.9414 0.0201 -2.7103
C -0.1543 -0.6098 2.5425
O 1.8972 -0.1099 0.7299
C -1.4373 -1.1766 3.1775
C -1.1711 -0.0003 0.3183
N -0.1385 2.9996 -1.2535
C -0.9640 -2.3829 1.1779
H 3.8049 0.5470 0.6028
C 3.1883 -0.1796 0.0865
C -1.6140 -2.8903 -0.1003
H -2.0415 0.2219 0.9418
C -0.2779 -1.0034 1.0678
H -0.6272 0.9326 0.1866
H -2.8258 -1.9649 1.8926
O 4.3955 2.2547 -1.0995
O 1.3383 -1.9158 -0.4743
H 3.5729 -1.1866 0.2153
O -2.6109 1.6035 -1.5314
H 2.6459 -0.4855 -1.9076
H 2.6772 4.4159 -0.5058
C 1.9018 2.5378 -1.4214
C -2.4637 -1.8345 -0.8017
H -0.8215 -3.2084 -0.7765
C 1.8509 3.8053 -0.8175
H -0.0497 0.4651 2.6782
C -2.4573 0.4332 -1.8077
H -0.0402 4.9089 -0.3375
C -1.6529 -0.5519 -1.0140
SMILES: O=C[C@@H]1CC[C@@H]2NCC[C@]2(C(=O)OCNS(=O)(=O)c2cc[nH]n2)C1

44
C14H20N4O5S
H 2.4656 -2.3166 0.8800
N 0.7237 0.3339 -2.7381
C 2.1896 -0.3658 1.7443
H -2.2037 1.3143 2.0649
O 3.0620 -0.2475 -0.4952
N 1.4040 -0.8133 -2.7094
H 0.0262 -2.7908 0.5249
H 2.2399 -0.8487 -2.1425
H 3.0740 1.3733 0.6857
C -1.3730 2.3009 -1.3550
C -1.7667 -0.3996 3.3357
C 0.3949 -1.7723 0.6530
C 0.8066 -1.8037 -3.4081
H 1.2424 -2.7840 -3.4790
H -0.3895 -1.8838 3.0781
H -1.5370 -0.8558 0.6255
C -0.6884 -0.9340 1.3067
C 2.8072 0.3148 0.5473
H -2.9592 1.1854 -2.1412
H -1.4192 -0.4346 4.3673
N -2.1690 1.7536 -2.4063
O -1.2124 1.2883 -0.3408
H 0.5754 -1.3697 -0.3449
O -0.7735 2.4476 -4.2998
H 1.5760 -2.3121 2.3864
H -0.4069 2.6104 -1.7421
H -2.8513 -0.4962 3.3541
N -1.1722 -1.5040 2.5646
C -0.3509 -1.2754 -3.9385
C 1.7027 -1.7785 1.4413
S -1.4992 1.3183 -3.8336
H -1.0845 -1.7511 -4.5618
C 1.1039 0.4864 2.4141
O 0.6410 2.3359 0.3716
H -1.0322 1.6897 3.3292
C -1.3623 0.9195 2.6329
H 0.9330 0.0837 3.4147
O -2.5552 0.7196 -4.5789
C -0.1844 1.4658 0.5060
H 3.0278 -0.4157 2.4522
H 1.4472 1.5136 2.5399
C -0.3389 0.0554 -3.4882
C -0.2351 0.4994 1.6706
H -1.8786 3.1434 -0.8878
SMILES: O=C[C@@H]1CC[C@H]2NCC[C@@]2(C(=O)OCNS(=O)(=O)c2cc[nH]n2)C1

44
C14H20N4O5S
C 1.9397 1.6000 4.0861
C -0.9170 -2.6665 -1.3945
H 0.3725 -3.2061 -3.1007
O -2.5215 2.1025 1.9172
O 1.4207 -0.3904 -1.7022
C 0.6578 -0.8554 -0.8858
N -0.6694 -1.4089 -3.4869
C -1.3215 -0.6150 -2.4574
C -2.0830 1.4827 -1.4300
H -0.2468 -3.2637 -0.7799
C -0.8170 -1.1564 -1.1110
H -1.3359 -0.9358 0.9909
H -1.9375 -2.9897 -1.1861
O 1.0698 -1.2571 0.3282
O 4.3412 1.8621 1.5654
C -0.6092 -2.7732 -2.9165
H -2.6992 -0.9865 -0.1311
C -2.7316 1.4259 0.9331
C 2.5067 -1.2534 0.4819
N 0.1338 2.0417 2.9257
H -1.9947 2.5697 -1.4212
H 0.2758 -1.0604 -3.5818
N 0.9995 1.5830 2.0137
H 3.0147 0.6460 -0.2477
H -0.8161 2.2453 2.6278
N 3.0866 0.0421 0.5552
S 3.5522 0.7390 1.9417
H -1.3464 -3.4103 -3.4028
H 0.0647 2.3994 5.0136
O 4.0658 -0.2843 2.7920
H -0.2062 1.2234 -2.4891
H -2.3878 -0.8825 -2.4813
H -3.7693 1.1242 0.6989
H 2.6610 1.4725 4.8713
H 2.9237 -1.7900 -0.3658
C -1.6838 -0.6024 0.0131
C -1.2409 0.8900 -2.5625
H 2.6996 -1.7791 1.4099
C 0.6476 2.0666 4.1738
C -1.7013 0.9392 -0.0406
C 2.0949 1.3181 2.7178
H -0.7240 1.3217 0.2628
H -1.6317 1.2214 -3.5244
H -3.1365 1.2506 -1.6208
SMILES: O=C[C@@H]1CC[C@H]2NCC[C@]2(C(=O)OCNS(=O)(=O)c2cc[nH]n2)C1

18
C6H8F2O2
H 2.8187 0.8123 -1.7269
C 1.9036 0.4123 -1.3140
C 1.9659 -0.6317 -0.2965
F -2.5379 2.3289 0.4614
H 2.9451 -0.9809 0.0087
C -2.5444 0.9662 0.5772
C -1.2135 0.4845 1.0075
O -0.9492 -0.8437 -0.9044
F -3.4848 0.6782 1.5238
H -2.8742 0.5483 -0.3690
O 1.6535 -0.9655 -1.6616
H 0.7926 -1.9388 0.8868
H 1.1413 -0.3906 1.6490
H -0.8453 0.8365 1.9591
C 0.8645 -0.8626 0.7073
H -0.1882 -1.1482 -1.4234
H 1.0318 1.0525 -1.3590
C -0.4794 -0.3576 0.2738
SMILES: O/C(=C\C(F)F)C[C@@H]1CO1

27
C8H13N3O2S
C 1.4371 -1.9282 0.2036
H 1.6107 -3.7233 -1.0379
H -0.7583 -3.0132 -1.0126
H 0.1227 2.0404 -1.2891
N -1.9403 2.2437 0.0436
C -0.7171 2.1768 0.5529
O 2.3260 0.7738 -1.1478
S 1.4651 0.7924 -0.0088
H -0.2245 -2.6442 -2.6521
H 2.4487 -1.6447 0.4874
H 0.1511 2.3257 2.6032
H -2.5133 2.6954 3.2169
C -0.0623 -2.4117 -1.6013
C 1.3677 -2.6669 -1.1341
H -3.7085 2.5825 0.9837
C -0.7021 2.3401 1.9522
H -0.1621 -0.5780 0.8724
H -1.3021 -0.6223 -1.2136
N -2.7219 2.4712 1.1175
H 2.0689 -2.2180 -1.8388
C 0.5073 -0.7033 0.0219
H 0.2027 -0.3391 -2.0914
O 1.9804 1.0087 1.3036
C -2.0274 2.5250 2.2730
H 1.0373 -2.5521 1.0023
N 0.3748 1.9951 -0.3110
C -0.2605 -0.9255 -1.2958
SMILES: O=S(=O)(Nc1cc[nH]n1)C1CCCC1

17
C8H6N2S
C -0.5501 0.7690 -1.2032
H 0.3317 -2.0021 0.5122
C -1.4793 -1.7046 -0.6028
C -0.2388 -1.3214 -0.1048
C 1.5574 0.4502 0.1357
H -0.2243 1.7663 -1.4666
C 0.2433 -0.0540 -0.4104
C 0.9509 0.2844 2.5401
H -2.4020 0.9093 -2.2812
H 2.2413 -0.3851 0.2948
N 0.6613 -0.4492 3.3898
C 1.3318 1.1506 1.4542
H -1.8747 -2.6859 -0.3757
S 1.4580 2.7475 1.6919
C -1.7724 0.2894 -1.6563
N -2.2460 -0.9253 -1.3677
H 2.0118 1.1609 -0.5500
SMILES: N#CC(=S)Cc1ccncc1